A distorted molecule, calculated positions (Å) and forces (kcal/mol/Å, ±0.2). Atoms in the order of the SMILES, hydrogens last

**CO[C@H]1C(=O)NC(=O)[C@@H]1NC(C)=O**

Energy above the relaxed shape: 183.7 kcal/mol

{"atoms": ["C", "O", "C", "C", "O", "N", "C", "O", "C", "N", "C", "C", "O", "H", "H", "H", "H", "H", "H", "H", "H", "H", "H"],
 "positions": [[2.649, 1.064, 1.743], [1.654, -0.16, 1.502], [1.106, 0.273, 0.241], [1.836, -0.346, -0.945], [2.945, 0.069, -1.313], [1.244, -1.208, -1.826], [-0.15, -1.477, -1.299], [-0.845, -2.386, -1.686], [-0.039, -0.955, 0.089], [-1.328, -0.435, 0.493], [-1.935, 0.415, -0.255], [-3.611, 0.677, 0.001], [-1.316, 0.923, -1.196], [3.19, 1.152, 1.142], [3.082, 0.784, 2.728], [1.783, 1.907, 1.605], [0.795, 1.186, 0.074], [1.335, -1.54, -2.787], [0.059, -1.837, 1.126], [-1.872, -0.882, 1.255], [-4.027, 0.378, -0.906], [-3.457, 1.762, -0.096], [-3.776, 0.393, 1.124]],
 "forces": [[-415.9, -65.5, 378.1], [52.5, 90.6, -36.2], [-15.2, -283.1, 3.5], [116.1, 70.9, -84.7], [-7.7, -3.0, 33.1], [-144.6, -24.3, 43.3], [99.9, -64.8, -7.9], [-7.5, 35.4, -5.9], [-48.4, 29.2, 122.6], [-15.5, -60.2, 78.0], [-74.8, 40.6, -55.8], [132.3, 36.7, 62.8], [-16.2, 2.7, 2.9], [334.2, 40.3, -373.7], [-12.3, 24.0, -14.9], [64.1, -29.2, 32.4], [-37.5, 105.8, -10.0], [28.9, 18.1, 12.9], [15.8, 53.1, -88.3], [19.9, 9.9, -24.8], [-31.9, -30.0, -16.7], [-21.8, -0.8, 10.2], [-14.6, 3.7, -61.0]]}